**Calculated bond lengths and angles of O=C[C@@H](CCl)C1CC1 (isolated molecules, atoms numbered as in the SMILES, hydrogens last)**

bond	length (Å)
O1=C2	1.207
C2-C3	1.513
C3-C4	1.516
C4-Cl5	1.785
C3-C6	1.511
C6-C7	1.500
C7-C8	1.501
C8-C6	1.507

angle	value (degrees)
O1-C2-C3	124.4
C2-C3-C4	109.8
C2-C3-C6	108.2
C4-C3-C6	114.1
C3-C4-Cl5	111.6
C3-C6-C7	120.4
C3-C6-C8	119.2
C7-C6-C8	59.9
C6-C7-C8	60.3
C7-C8-C6	59.8